Calculated bond dissociation enthalpy by substituent (isolated molecules, 298.15 K, ±0.02 eV)

substituent: molecule | product | bond dissociation enthalpy (eV)
fluoro: O=C1CC(F)CN1F | O=C1[CH]C(F)CN1F + [H] | 4.218
amino: NN1CC(F)CC1=O | NN1CC(F)[CH]C1=O + [H] | 4.220
dimethylamino: CN(C)N1CC(F)CC1=O | CN(C)N1CC(F)[CH]C1=O + [H] | 4.238
ethyl: CCN1CC(F)CC1=O | CCN1CC(F)[CH]C1=O + [H] | 4.239
cyano: N#CN1CC(F)CC1=O | N#CN1CC(F)[CH]C1=O + [H] | 4.246

carbamoyl: CC(=O)CCCC(N)=O | CC(=O)C[CH]CC(N)=O + [H] | 4.266
hydroxy: CC(=O)CCCO | CC(=O)C[CH]CO + [H] | 4.299
acetamido: CC(=O)CCCNC(C)=O | CC(=O)C[CH]CNC(C)=O + [H] | 4.301
4-cyanophenyl: CC(=O)CCCc1ccc(C#N)cc1 | CC(=O)C[CH]Cc1ccc(C#N)cc1 + [H] | 4.306
methyl: CCCCC(C)=O | CC[CH]CC(C)=O + [H] | 4.318

tert-butyl: CC(CC(=O)O)CC(C)(C)C | C[CH]CC(C)(C)C + [CH2]C(=O)O | 3.578
trifluoromethyl: CC(CC(=O)O)CC(F)(F)F | C[CH]CC(F)(F)F + [CH2]C(=O)O | 3.647
benzyl: CC(CCc1ccccc1)CC(=O)O | C[CH]CCc1ccccc1 + [CH2]C(=O)O | 3.676
aminomethyl: CC(CCN)CC(=O)O | C[CH]CCN + [CH2]C(=O)O | 3.686
methoxy: COCC(C)CC(=O)O | C[CH]COC + [CH2]C(=O)O | 3.741